## Conformers, computed (isolated molecules, atoms numbered as in the SMILES, hydrogens last, from a machine-learned potential, ±0.1 kcal/mol)

### O=C(CC1CC1)/N=C/c1cccs1

conformer: shape, relative energy (kcal/mol)
- 1: O1-C2-C3-C4 124°; C2-C3-C4-C5 -78°; O1-C2-N7-C8 -40°; N7-C8-C9-C10 -180°, 0.00
- 2: O1-C2-C3-C4 -14°; C2-C3-C4-C5 -157°; O1-C2-N7-C8 35°; N7-C8-C9-C10 -180°, 0.05
- 3: O1-C2-C3-C4 -112°; C2-C3-C4-C5 -83°; O1-C2-N7-C8 42°; N7-C8-C9-C10 -179°, 0.28
- 4: O1-C2-C3-C4 7°; C2-C3-C4-C5 160°; O1-C2-N7-C8 -3°; N7-C8-C9-C10 -179°, 0.51

### O=C(CC1CC1)/N=C\c1cccs1

- 1: O1-C2-C3-C4 -18°; C2-C3-C4-C5 -161°; O1-C2-N7-C8 93°; N7-C8-C9-C10 -14°, 0.00
- 2: O1-C2-C3-C4 16°; C2-C3-C4-C5 159°; O1-C2-N7-C8 -95°; N7-C8-C9-C10 16°, 0.00
- 3: O1-C2-C3-C4 -14°; C2-C3-C4-C5 -161°; O1-C2-N7-C8 82°; N7-C8-C9-C10 169°, 0.05
- 4: O1-C2-C3-C4 137°; C2-C3-C4-C5 -80°; O1-C2-N7-C8 -84°; N7-C8-C9-C10 25°, 0.26

### Cc1cc(N(C)C)c([Si](C)(C)C)n1C(=O)Nc1nnc[nH]1

- 1: C3-C4-N5-C6 -128°; C4-C8-Si9-C10 128°; C8-N13-C14-O15 155°; N13-C14-N16-C17 169°; C14-N16-C17-N18 -173°; hydrogen bond N21-H···O15 2.09 Å, 0.00
- 2: C3-C4-N5-C6 113°; C4-C8-Si9-C10 106°; C8-N13-C14-O15 25°; N13-C14-N16-C17 -175°; C14-N16-C17-N18 175°; hydrogen bond N21-H···O15 2.09 Å, 2.38

### C#Cn1cc(C(=O)OC)c(C)c1/N=C/[C@@H]1CCC[C@@H](CO)[C@@H](N)C1

- 1: C4-C5-C6-O7 -3°; C5-C6-O8-C9 -180°; C10-C12-N13-C14 36°; N13-C14-C15-C16 117°; C18-C19-C20-O21 -176°; hydrogen bond O21-H···N23 1.92 Å, 0.00
- 2: C4-C5-C6-O7 -178°; C5-C6-O8-C9 -179°; C10-C12-N13-C14 -40°; N13-C14-C15-C16 121°; C18-C19-C20-O21 55°; hydrogen bond O21-H···N23 1.98 Å, 0.70
- 3: C4-C5-C6-O7 -179°; C5-C6-O8-C9 180°; C10-C12-N13-C14 -40°; N13-C14-C15-C16 8°; C18-C19-C20-O21 55°; hydrogen bond O21-H···N23 1.99 Å, 0.85
- 4: C4-C5-C6-O7 3°; C5-C6-O8-C9 179°; C10-C12-N13-C14 -44°; N13-C14-C15-C16 -117°; C18-C19-C20-O21 -167°; hydrogen bond O21-H···N23 2.00 Å, 2.19
- 5: C4-C5-C6-O7 -178°; C5-C6-O8-C9 -180°; C10-C12-N13-C14 -40°; N13-C14-C15-C16 -110°; C18-C19-C20-O21 -64°, 4.01